**Conformers (calculated, isolated molecules, atoms numbered as in the SMILES, hydrogens last, machine-learned potential, ±0.4 kJ/mol)**

O=Cc1nnno1:

conformer: shape, ΔE (kJ/mol)
1: O1-C2-C3-N4 179°, 0.0
2: O1-C2-C3-N4 0°, 8.4

8
O=Cc1nnno1 conformer 1, 0.0 kJ/mol
O -0.0649 -0.4845 2.2945
C -0.6460 -0.0622 1.3316
C -0.0156 0.0101 -0.0143
N -0.6067 0.4421 -1.0836
N 0.3588 0.3167 -2.0607
N 1.4242 -0.1484 -1.6035
O 1.2300 -0.3776 -0.2157
H -1.6798 0.3037 1.3517

8
O=Cc1nnno1 conformer 2, 8.4 kJ/mol
O 0.2809 -1.8182 1.5068
C 0.0589 -0.6525 1.3300
C 0.0121 -0.0540 -0.0368
N 0.1814 -0.6401 -1.1790
N 0.0305 0.3828 -2.0903
N -0.2070 1.4784 -1.5391
O -0.2322 1.2450 -0.1381
H -0.1245 0.0586 2.1466

NCc1cnccc1OC(F)(F)F:

1: H14-N1-C2-C3 -55°; N1-C2-C3-C4 108°; C7-C8-O9-C10 5°; C8-O9-C10-F11 58°, 0.0
2: H14-N1-C2-C3 57°; N1-C2-C3-C4 -87°; C7-C8-O9-C10 72°; C8-O9-C10-F11 176°, 4.7
3: H14-N1-C2-C3 -66°; N1-C2-C3-C4 102°; C7-C8-O9-C10 -8°; C8-O9-C10-F11 64°, 4.8
4: H14-N1-C2-C3 -171°; N1-C2-C3-C4 25°; C7-C8-O9-C10 85°; C8-O9-C10-F11 176°, 5.0

CC(=O)N[C@@H]1C[C@@H]1/C=C/[SiH3]:

1: C1-C2-N4-C5 -176°; C2-N4-C5-C6 140°; C6-C7-C8-C9 -2°, 0.0
2: C1-C2-N4-C5 -173°; C2-N4-C5-C6 -76°; C6-C7-C8-C9 152°, 0.2
3: C1-C2-N4-C5 11°; C2-N4-C5-C6 -78°; C6-C7-C8-C9 150°, 4.0
4: C1-C2-N4-C5 -1°; C2-N4-C5-C6 148°; C6-C7-C8-C9 -18°, 6.9
5: C1-C2-N4-C5 180°; C2-N4-C5-C6 159°; C6-C7-C8-C9 -136°, 7.1

CC(=O)N[C@@H]1C[C@H]1/C=C/[SiH3]:

1: C1-C2-N4-C5 176°; C2-N4-C5-C6 140°; C6-C7-C8-C9 -16°, 0.0
2: C1-C2-N4-C5 173°; C2-N4-C5-C6 156°; C6-C7-C8-C9 109°, 3.2
3: C1-C2-N4-C5 -10°; C2-N4-C5-C6 151°; C6-C7-C8-C9 31°, 3.9
4: C1-C2-N4-C5 -175°; C2-N4-C5-C6 -75°; C6-C7-C8-C9 82°, 5.1
5: C1-C2-N4-C5 -11°; C2-N4-C5-C6 150°; C6-C7-C8-C9 141°, 13.8

COC[C@@H](c1cnnc(OC(=O)C2CCCC2)c1C(C)C)[N+](=O)[O-]:

1: C1-O2-C3-C4 172°; O2-C3-C4-C5 172°; C3-C4-C5-C6 29°; N8-C9-O10-C11 -70°; C9-O10-C11-O12 -15°, 0.0
2: C1-O2-C3-C4 173°; O2-C3-C4-C5 172°; C3-C4-C5-C6 29°; N8-C9-O10-C11 68°; C9-O10-C11-O12 15°, 1.7
3: C1-O2-C3-C4 -173°; O2-C3-C4-C5 69°; C3-C4-C5-C6 57°; N8-C9-O10-C11 -97°; C9-O10-C11-O12 -9°, 6.1
4: C1-O2-C3-C4 -75°; O2-C3-C4-C5 -179°; C3-C4-C5-C6 59°; N8-C9-O10-C11 97°; C9-O10-C11-O12 10°, 6.6
5: C1-O2-C3-C4 -174°; O2-C3-C4-C5 67°; C3-C4-C5-C6 81°; N8-C9-O10-C11 -70°; C9-O10-C11-O12 -13°, 6.9

COC[C@@H](Br)CN(C)C:

1: C1-O2-C3-C4 -180°; O2-C3-C4-Br5 -68°; C3-C4-C6-N7 61°; C4-C6-N7-C8 79°, 0.0
2: C1-O2-C3-C4 178°; O2-C3-C4-Br5 177°; C3-C4-C6-N7 -54°; C4-C6-N7-C8 118°, 2.5
3: C1-O2-C3-C4 68°; O2-C3-C4-Br5 58°; C3-C4-C6-N7 64°; C4-C6-N7-C8 75°, 5.5
4: C1-O2-C3-C4 -80°; O2-C3-C4-Br5 177°; C3-C4-C6-N7 178°; C4-C6-N7-C8 169°, 5.9
5: C1-O2-C3-C4 176°; O2-C3-C4-Br5 -70°; C3-C4-C6-N7 173°; C4-C6-N7-C8 -73°, 6.4